# Bond dissociation enthalpies (calculated, isolated molecules, 298.15 K, some bonds left out, ±1.8 kJ/mol)

## FCN1CCCO1

bond  radicals formed     bond dissociation enthalpy (kJ/mol)
C-N   [CH2]F + C1C[N]OC1  302.8
C-H   FCN1CC[CH]O1 + [H]  398.2
C-H   FCN1[CH]CCO1 + [H]  399.9
C-H   FCN1C[CH]CO1 + [H]  416.4
C-H   F[CH]N1CCCO1 + [H]  419.5
C-F   [F] + [CH2]N1CCCO1  469.1

## FN1CCCO1

bond  radicals formed    bond dissociation enthalpy (kJ/mol)
F-N   [F] + C1C[N]OC1    269.4
C-H   FN1CC[CH]O1 + [H]  407.2
C-H   FN1C[CH]CO1 + [H]  417.6

## N#CCN1CCCO1

bond  radicals formed       bond dissociation enthalpy (kJ/mol)
C-N   [CH2]C#N + C1C[N]OC1  235.6
C-H   N#C[CH]N1CCCO1 + [H]  358.2
C-H   N#CCN1CC[CH]O1 + [H]  394.6
C-H   N#CCN1[CH]CCO1 + [H]  395.6
C-H   N#CCN1C[CH]CO1 + [H]  414.4
C-C   [C]#N + [CH2]N1CCCO1  471.8

## N#CN1CCCO1

bond  radicals formed      bond dissociation enthalpy (kJ/mol)
C-N   [C]#N + C1C[N]OC1    359.9
C-H   N#CN1CC[CH]O1 + [H]  395.5
C-H   N#CN1[CH]CCO1 + [H]  397.3
C-H   N#CN1C[CH]CO1 + [H]  413.5

## NN1CCCO1

bond  radicals formed    bond dissociation enthalpy (kJ/mol)
N-N   [NH2] + C1C[N]OC1  225.7
N-H   [NH]N1CCCO1 + [H]  357.9
C-H   NN1CC[CH]O1 + [H]  392.5
C-H   NN1[CH]CCO1 + [H]  399.6
C-H   NN1C[CH]CO1 + [H]  415.5

## O=C(O)N1CCCO1

bond  radicals formed         bond dissociation enthalpy (kJ/mol)
C-N   O=[C]O + C1C[N]OC1      314.7
C-H   O=C(O)N1[CH]CCO1 + [H]  401.3
C-H   O=C(O)N1CC[CH]O1 + [H]  402.3
C-H   O=C(O)N1C[CH]CO1 + [H]  416.0
C-O   O=[C]N1CCCO1 + [OH]     454.7
O-H   [O]C(=O)N1CCCO1 + [H]   459.7

## O=CN1CCCO1

bond  radicals formed      bond dissociation enthalpy (kJ/mol)
C-N   [CH]=O + C1C[N]OC1   304.7
C-H   O=CN1[CH]CCO1 + [H]  389.3
C-H   O=[C]N1CCCO1 + [H]   399.5
C-H   O=CN1CC[CH]O1 + [H]  401.1
C-H   O=CN1C[CH]CO1 + [H]  416.6

## OB(O)N1CCCO1

bond  radicals formed        bond dissociation enthalpy (kJ/mol)
C-H   OB(O)N1[CH]CCO1 + [H]  382.7
C-H   OB(O)N1CC[CH]O1 + [H]  397.5
C-H   OB(O)N1C[CH]CO1 + [H]  415.9
B-N   O[B]O + C1C[N]OC1      420.0
O-H   [O]B(O)N1CCCO1 + [H]   445.7
B-O   [OH] + O[B]N1CCCO1     614.8